Distorted molecules, calculated positions (Å), displacements from the relaxed shape (Å), forces (kJ/mol/Å, ±0.9) and work on the way back, half of force times distance (kJ/mol). Atoms in the order of the SMILES, hydrogens last

CC(=O)NCOC(=O)CC1CC1

atom x y z dx dy dz Fx Fy Fz work
C1 -2.122 -2.595 1.067 0.045 0.026 0.031 142.3 -679.0 -128.4 7.6
C2 -1.305 -1.727 1.818 -0.035 -0.024 -0.009 738.7 -892.2 -1277.5 -3.5
O3 -1.578 -1.149 2.659 0.110 -0.150 -0.065 -624.7 1116.6 1596.1 170.0
N4 0.019 -1.698 1.361 -0.036 0.038 -0.117 -105.3 262.7 339.1 13.0
C5 0.914 -0.845 2.007 -0.078 -0.007 -0.048 259.0 107.0 7.4 10.7
O6 0.941 0.453 1.233 -0.148 0.051 -0.093 135.0 -89.5 -56.6 9.6
C7 1.633 0.337 0.005 0.019 0.060 -0.090 -25.3 -1151.8 520.3 58.2
O8 2.042 -0.906 -0.321 0.037 -0.132 0.034 -132.9 656.0 63.3 44.7
C9 1.573 1.505 -0.624 -0.006 -0.076 0.027 176.3 789.4 -410.9 36.1
C10 0.143 1.876 -1.032 -0.018 -0.006 0.049 205.1 -92.2 -405.1 11.5
C11 -0.076 2.636 -2.328 -0.005 0.041 0.051 -127.7 -89.8 -0.4 1.5
C12 -0.427 1.174 -2.290 -0.023 0.042 -0.038 -122.2 -105.9 175.2 4.1
H13 -1.427 -3.255 0.326 0.215 -0.091 0.070 -210.4 174.5 112.7 26.6
H14 -2.668 -3.390 1.664 -0.043 -0.062 -0.059 95.4 92.8 -4.9 4.8
H15 -2.901 -2.099 0.685 0.062 -0.074 0.091 -252.7 189.0 -227.1 25.2
H16 0.323 -2.322 0.762 -0.015 -0.097 0.114 186.3 -316.1 -351.5 6.1
H17 2.074 -1.188 1.973 0.100 0.108 -0.111 -296.7 37.2 21.8 14.0
H18 0.572 -0.570 3.067 -0.072 -0.019 0.027 46.1 -29.2 -178.3 3.8
H19 1.927 2.454 -0.002 -0.032 0.077 0.009 -43.5 -221.7 -71.0 8.2
H20 2.305 1.489 -1.497 0.081 0.009 0.024 -118.3 4.8 67.9 4.0
H21 -0.471 2.100 -0.274 0.050 -0.002 -0.002 -205.1 53.0 253.7 5.4
H22 0.714 2.925 -2.961 -0.083 0.063 0.002 98.0 24.0 -32.0 3.3
H23 -0.965 3.247 -2.456 -0.076 -0.050 -0.025 30.8 18.0 46.0 2.2
H24 0.154 0.353 -2.685 -0.095 -0.072 0.060 50.9 43.1 -25.7 4.7
H25 -1.483 0.800 -2.170 -0.039 -0.050 0.053 101.0 99.0 -33.9 5.3

Sum of the work: 477.1 kJ/mol. Energy above the relaxed shape: 460.1 kJ/mol

Fc1ccc(CC[C@H](Br)c2ccc(F)cc2)cc1

atom x y z dx dy dz Fx Fy Fz work
F1 1.534 -4.879 1.698 0.030 0.048 0.023 46.8 -124.7 -43.7 2.8
C2 0.794 -3.802 1.651 0.028 0.003 -0.047 -249.0 198.6 7.2 3.4
C3 -0.448 -3.737 0.921 -0.061 0.012 -0.015 456.0 24.4 286.4 15.9
C4 -1.172 -2.585 0.996 -0.029 -0.001 0.029 -383.4 -251.6 -381.6 -0.2
C5 -0.838 -1.566 1.690 -0.077 -0.075 -0.057 394.7 647.4 468.7 52.8
C6 -1.568 -0.136 1.682 -0.001 0.084 -0.043 -135.3 -315.4 202.8 17.5
C7 -1.354 0.668 0.492 -0.027 0.068 0.037 258.9 -232.0 -267.4 16.3
C8 0.131 1.022 0.295 0.012 0.006 0.052 -141.4 226.0 -125.9 3.4
Br9 0.722 2.247 1.701 0.034 0.038 -0.012 10.0 7.1 29.6 -0.1
C10 0.364 1.734 -1.054 -0.009 0.042 0.014 178.9 -279.9 74.6 6.2
C11 1.331 1.138 -1.918 0.002 -0.032 0.017 -169.3 324.0 -23.7 5.6
C12 1.634 1.788 -3.117 0.062 0.030 0.056 186.6 -287.8 -107.3 1.5
C13 0.880 2.799 -3.506 0.039 -0.077 0.015 -282.7 512.6 -80.4 25.9
F14 1.097 3.487 -4.679 0.030 0.031 0.031 36.4 -104.1 29.9 0.6
C15 -0.112 3.439 -2.719 0.004 0.014 -0.036 182.3 -400.0 283.4 7.5
C16 -0.308 2.851 -1.422 0.035 0.025 0.032 -45.4 127.0 -245.6 3.1
C17 0.436 -1.632 2.506 0.029 -0.042 0.003 -276.5 161.9 -114.2 7.6
C18 1.210 -2.730 2.486 0.030 0.018 0.001 -39.2 -157.9 -136.8 2.1
H19 -0.682 -4.586 0.436 -0.003 0.016 0.094 -114.6 -238.6 -177.6 10.1
H20 -2.116 -2.499 0.395 -0.065 0.028 0.015 83.9 -29.7 47.1 2.8
H21 -1.253 0.415 2.573 0.073 0.029 -0.024 -9.4 -17.2 -2.9 0.6
H22 -2.663 -0.398 1.812 -0.033 0.061 0.032 98.4 52.7 -11.9 0.2
H23 -1.980 1.457 0.329 -0.014 -0.028 -0.129 -141.1 240.8 33.1 4.5
H24 -1.571 0.071 -0.436 0.035 0.067 -0.017 15.0 -0.5 66.0 0.3
H25 0.771 0.196 0.379 -0.007 0.038 0.028 63.1 -113.5 15.0 2.2
H26 1.863 0.313 -1.653 -0.032 0.017 -0.011 123.9 -213.4 85.4 4.3
H27 2.369 1.421 -3.900 0.057 0.056 -0.046 -74.6 26.0 136.7 4.5
H28 -0.708 4.249 -2.887 -0.050 -0.057 0.108 -97.6 199.9 -132.7 10.4
H29 -1.079 3.257 -0.808 -0.008 -0.001 -0.027 -23.3 32.5 49.9 0.6
H30 0.718 -0.753 3.086 -0.002 -0.002 -0.024 -12.2 -20.7 -12.5 -0.2
H31 2.123 -2.842 3.012 0.038 -0.008 -0.056 59.7 6.1 48.5 0.2

Sum of the work: 212.5 kJ/mol. Energy above the relaxed shape: 212.6 kJ/mol